A distorted molecule: computed forces (eV/Å, ±0.009) and positions (Å); atoms in the order of the SMILES, hydrogens last

# C/N=C(\C[Si](C)(C)C)NC(C)=O

Energy above the relaxed shape: 1.73 eV

atom,Fx (eV/Å),Fy (eV/Å),Fz (eV/Å),x (Å),y (Å),z (Å)
C1,-3.72,3.92,4.62,-2.36,1.20,-1.84
N2,2.02,-0.39,1.60,-2.41,0.60,-0.51
C3,-3.28,-0.55,-4.24,-1.33,0.66,0.30
C4,-0.47,-1.26,1.60,-0.01,1.22,-0.17
Si5,0.92,0.27,0.38,1.22,-0.07,-0.84
C6,0.05,0.76,-1.48,1.29,0.11,-2.68
C7,-1.57,-1.19,1.36,2.95,0.34,-0.17
C8,-1.52,1.01,0.52,0.75,-1.83,-0.45
N9,6.18,1.89,-0.59,-1.57,0.00,1.50
C10,-6.29,-1.18,1.50,-0.53,-0.33,2.41
C11,2.47,0.19,1.83,-1.15,-1.02,3.60
O12,3.86,1.27,-1.49,0.61,-0.09,2.44
H13,-0.48,0.24,0.54,-3.29,1.06,-2.37
H14,-0.49,-1.28,-0.89,-2.18,2.32,-1.63
H15,4.89,-2.21,-3.51,-1.72,0.91,-2.49
H16,-0.19,0.45,-0.59,-0.17,2.04,-0.83
H17,0.84,0.56,0.52,0.42,1.57,0.74
H18,-0.54,0.06,0.32,2.09,-0.50,-3.14
H19,0.58,0.06,0.04,0.32,-0.16,-3.12
H20,-0.37,-0.97,0.60,1.53,1.16,-3.03
H21,0.54,0.94,-0.74,3.24,1.34,-0.31
H22,0.07,-0.30,-0.54,2.89,0.26,0.94
H23,0.31,0.27,-0.08,3.64,-0.42,-0.54
H24,0.54,0.05,0.80,0.75,-2.08,0.60
H25,-0.10,0.22,-0.50,-0.29,-2.06,-0.69
H26,1.04,-1.02,-0.83,1.34,-2.52,-0.96
H27,-2.88,-1.16,0.62,-2.47,-0.27,1.60
H28,-0.86,1.15,0.18,-0.63,-2.02,3.70
H29,-0.32,-1.39,-1.34,-0.86,-0.35,4.50
H30,-1.23,-0.41,-0.23,-2.20,-1.08,3.62